Relaxed molecules: computed positions (Å); atoms in the order of the SMILES, hydrogens last

**CC(=O)N(C)CS(C)(=O)=O**

Bonds of each atom but hydrogen, with their lengths:
C1: C2 1.507, H11 1.089, H12 1.084, H13 1.089
C2: C1 1.507, O3 1.221, N4 1.370
O3: C2 1.221
N4: C2 1.370, C5 1.456, C6 1.433
C5: N4 1.456, H14 1.090, H15 1.084, H16 1.088
C6: N4 1.433, S7 1.798, H17 1.086, H18 1.092
S7: C6 1.798, C8 1.762, O9 1.434, O10 1.437
C8: S7 1.762, H19 1.085, H20 1.085, H21 1.089
O9: S7 1.434
O10: S7 1.437

{"atoms": ["C", "C", "O", "N", "C", "C", "S", "C", "O", "O", "H", "H", "H", "H", "H", "H", "H", "H", "H", "H", "H"],
 "positions": [[0.839, 0.494, 2.496], [-0.173, 0.195, 1.42], [-1.278, 0.715, 1.42], [0.19, -0.687, 0.437], [1.515, -1.272, 0.29], [-0.781, -0.993, -0.572], [-0.651, 0.022, -2.051], [-1.216, 1.615, -1.554], [-1.586, -0.522, -2.992], [0.741, 0.124, -2.393], [1.745, 0.93, 2.077], [0.384, 1.199, 3.183], [1.119, -0.409, 3.037], [1.411, -2.333, 0.065], [2.071, -1.174, 1.215], [2.062, -0.795, -0.521], [-1.787, -0.869, -0.182], [-0.641, -2.008, -0.949], [-2.23, 1.532, -1.177], [-0.554, 2.012, -0.791], [-1.181, 2.225, -2.455]]}

**O=C(O)COP(=O)(O)O**

Bonds of each atom but hydrogen, with their lengths:
O1: C2 1.206
C2: O1 1.206, O3 1.335, C4 1.510
O3: C2 1.335, H10 0.967
C4: C2 1.510, O5 1.408, H11 1.091, H12 1.086
O5: C4 1.408, P6 1.600
P6: O5 1.600, O7 1.457, O8 1.562, O9 1.570
O7: P6 1.457
O8: P6 1.562, H13 0.971
O9: P6 1.570, H14 0.960

{"atoms": ["O", "C", "O", "C", "O", "P", "O", "O", "O", "H", "H", "H", "H", "H"],
 "positions": [[-0.667, 0.421, -1.737], [0.512, 0.487, -1.494], [1.388, 1.141, -2.26], [1.196, -0.124, -0.294], [0.327, -0.974, 0.417], [-0.843, -0.312, 1.284], [-0.506, 1.043, 1.7], [-2.139, -0.544, 0.443], [-1.08, -1.353, 2.435], [0.891, 1.542, -2.986], [1.557, 0.691, 0.335], [2.039, -0.72, -0.632], [-1.98, -0.25, -0.469], [-0.695, -1.047, 3.259]]}